# Computed proton affinities (isolated molecules, 298.15 K, machine-learned potential, ±0.5 kcal/mol)

## O=C(CCO)CCF

ion formed       atom  proton affinity (kcal/mol)
OCCC(=[OH+])CCF  O     204.9

## NC=CBr

ion formed   atom  proton affinity (kcal/mol)
[NH3+]C=CBr  N     202.3

## CP(C)(=O)C[N+](=O)[O-]

ion formed                  atom  proton affinity (kcal/mol)
CP(C)(=[OH+])C[N+](=O)[O-]  O     209.9

## CP(C)CS(C)(=O)=O

ion formed            atom  proton affinity (kcal/mol)
C[PH+](C)CS(C)(=O)=O  P     221.7
CP(C)CS(C)(=O)=[OH+]  O     199.8

## CSC1CCCN1C

ion formed      atom  proton affinity (kcal/mol)
CSC1CCC[NH+]1C  N     228.5

## C=CNC(C=C)SC

ion formed         atom  proton affinity (kcal/mol)
C=C[NH2+]C(C=C)SC  N     214.6